**Calculated acidities (isolated molecules, 298.15 K, ±1.9 kJ/mol)**

C#CCSCSC:

ion formed: atom; deprotonation enthalpy (kJ/mol)
[C-]#CCSCSC: C; 1552.5

O=Cc1nn[nH]n1:

O=Cc1nn[n-]n1: N; 1335.0

COC1NC(=O)C1C=O:

COC1NC(=O)[C-]1C=O: C; 1419.9
COC1[N-]C(=O)C1C=O: N; 1437.7

CC(=O)C=C(O)Cl:

CC(=O)C=C([O-])Cl: O; 1347.3

CC(=O)OC=C(C)O:

CC(=O)OC=C(C)[O-]: O; 1459.0
[CH2-]C(=O)OC=C(C)O: C; 1503.2

C=CNC(C=C)CC#N:

C=C[N-]C(C=C)CC#N: N; 1488.8
C=CNC(C=C)[CH-]C#N: C; 1527.2